Computed geometry (gas phase, Å, at the energy minimum)

15
C5H6F2O2
C 0.636 1.898 -0.964
F 0.114 2.198 0.282
C -0.764 -0.673 0.098
H 1.008 -0.032 1.081
H 1.239 -1.406 -0.001
O 1.813 0.107 -1.944
H 1.461 2.575 -1.173
H -1.954 -2.275 0.856
F -0.396 -1.941 2.093
C -1.369 -1.446 1.250
C 0.729 -0.449 0.112
H -0.149 2.018 -1.708
H -2.019 -0.778 1.815
C 1.135 0.469 -1.014
O -1.485 -0.266 -0.782

Structure: O=C(CF)CC(=O)CF

22
C10H8F2O2
C -0.971 -0.092 -1.452
C 0.103 -1.495 0.922
C -0.963 2.694 -1.589
O 0.570 0.689 1.731
C -1.478 1.919 -2.617
C 0.776 -1.945 2.196
H 0.616 -1.919 0.057
H -0.976 3.770 -1.672
C -0.444 0.656 -0.398
H -1.908 -0.020 -3.400
C 0.121 0.021 0.822
H 2.744 -2.585 2.727
H -0.926 -1.854 0.932
F -1.981 2.535 -3.694
H -0.981 -1.172 -1.408
C -0.446 2.051 -0.477
C -1.494 0.538 -2.574
F 2.827 -1.382 1.108
H 2.409 -0.852 3.007
H -0.037 2.615 0.349
C 2.262 -1.693 2.332
O 0.177 -2.479 3.097

Structure: O=C(CF)CC(=O)c1ccc(F)cc1

19
C8H7FO2S
C 1.238 0.015 -0.352
S 2.842 -0.062 0.259
C 1.196 0.626 -1.585
C -2.474 -0.215 2.114
O 0.334 -1.086 1.509
H 0.285 0.773 -2.144
H 2.663 1.530 -2.969
C 0.140 -0.548 0.436
H -1.470 0.591 -0.394
H 4.511 0.918 -1.207
C 3.455 0.721 -1.125
H -1.311 -1.044 -1.067
F -1.897 1.040 2.037
H -3.539 -0.102 2.306
O -2.917 -1.985 0.621
C 2.475 1.033 -2.031
H -1.999 -0.769 2.922
C -2.276 -0.982 0.824
C -1.256 -0.452 -0.155

Structure: O=C(CF)CC(=O)c1cccs1